Heats of reaction, computed (isolated molecules, 298.15 K, machine-learned potential, ±0.02 eV)

reaction: heat of reaction (eV)
- ON=Cc1ccncn1 + nitric acid, O[N+](=O)[O-] = O=[N+]([O-])c1cc(C=NO)ncn1 + water, O: -1.134
- ON=Cc1ccncn1 + hydrogen, [H][H] = ONCc1ccncn1: -0.591
- ON=Cc1ccncn1 + chlorine, ClCl = ON=Cc1cc(Cl)ncn1 + hydrogen chloride, Cl: -1.318
- O=CC(=O)CO = O=CC(=O)C=O + hydrogen, [H][H]: 1.229
- O=CC(=O)CO + hydrogen, [H][H] = O=CC(O)CO: -0.934
- O=CC(=O)CO + hydroxylamine, NO = O=CC(CO)=NO + water, O: -0.634
- O=CC(=O)CO + chlorine, ClCl = O=CC(=O)C(O)Cl + hydrogen chloride, Cl: -1.302
- CCNCC#N + chlorine, ClCl = CC(Cl)NCC#N + hydrogen chloride, Cl: -1.499
- CCNCC#N + chlorine, ClCl = CCNC(Cl)C#N + hydrogen chloride, Cl: -1.231
- CCNCC#N + water, O = CCNCC(N)=O: -0.871
- CCNCC#N + methane, C = ethane, CC + CNCC#N: 0.199
- ON=Cn1ccnc1 + chlorine, ClCl = ON=Cn1cncc1Cl + hydrogen chloride, Cl: -1.081
- ON=Cn1ccnc1 + nitric acid, O[N+](=O)[O-] = O=[N+]([O-])c1cncn1C=NO + water, O: -1.008
- ON=Cn1ccnc1 + chlorine, ClCl = ON=Cn1cnc(Cl)c1 + hydrogen chloride, Cl: -1.187
- ON=Cn1ccnc1 + hydrogen, [H][H] = ONCn1ccnc1: -0.658
- Clc1cscc1Br + nitric acid, O[N+](=O)[O-] = O=[N+]([O-])c1scc(Cl)c1Br + water, O: -0.929
- Clc1cscc1Br + chlorine, ClCl = Clc1scc(Br)c1Cl + hydrogen chloride, Cl: -1.052
- Clc1cscc1Br + hydrogen chloride, Cl = Clc1cscc1Cl + hydrogen bromide, Br: 0.064
- Clc1cscc1Br + nitric acid, O[N+](=O)[O-] = O=[N+]([O-])c1scc(Br)c1Cl + water, O: -0.928
- CCSSCC=O + hydrogen cyanide, C#N = CCSSCC(O)C#N: -0.622
- CCSSCC=O + methane, C = acetaldehyde, CC=O + CCSSC: 0.077
- CCSSCC=O + chlorine, ClCl = CC(Cl)SSCC=O + hydrogen chloride, Cl: -1.255
- CCSSCC=O + hydroxylamine, NO = CCSSCC=NO + water, O: -0.600
- C=CCSCC(=O)O + methane, C = C=CCSC + acetic acid, CC(=O)O: 0.089
- C=CCSCC(=O)O + chlorine, ClCl = C=CC(Cl)SCC(=O)O + hydrogen chloride, Cl: -1.156
- C=CCSCC(=O)O + hydrogen chloride, Cl = O=C(O)CSCCCCl: -0.532
- C=CCSCC(=O)O + hydrogen chloride, Cl = CC(Cl)CSCC(=O)O: -0.666
- CC(O)CCC(=O)O = C=CCCC(=O)O + water, O: 0.593
- CC(O)CCC(=O)O + methanol, CO = COC(=O)CCC(C)O + water, O: -0.207
- CC(O)CCC(=O)O = CCC(C)O + carbon dioxide, O=C=O: -0.228
- CC(O)CCC(=O)O + methane, C = acetic acid, CC(=O)O + CCC(C)O: 0.166